**Isomers of C7H4F3N3 (calculated, gas phase, 298.15 K, machine-learned potential, ±2 kJ/mol)**

isomer                    relative enthalpy (kJ/mol)
FC(F)(F)c1cncc2nc[nH]c12  0.0
N#CCc1ccnc(C(F)(F)F)n1    61.9
FC(F)(F)c1cccc2nn[nH]c12  89.2
FC(F)(F)c1[nH]nc2cnccc12  95.0
FC(F)(F)n1nnc2ccccc21     119.7